Enthalpies of homolysis of O=C(Cc1ccccc1)Nc1cccc(F)c1 (calculated, gas phase, 298.15 K, ±0.6 kcal/mol)

bond: radicals formed, enthalpy of homolysis (kcal/mol)
C-F: O=C(Cc1ccccc1)Nc1c[c]ccc1 + [F], 126.6
C-H: O=C(Cc1ccccc1)Nc1cc[c]c(F)c1 + [H], 115.9
C-H: O=C(Cc1ccccc1)Nc1[c]c(F)ccc1 + [H], 115.7
C-H: O=C(Cc1ccccc1)Nc1[c]ccc(F)c1 + [H], 114.2
C-H: O=C(Cc1ccccc1)Nc1c[c]cc(F)c1 + [H], 113.1
C-H: O=C(Cc1cc[c]cc1)Nc1cccc(F)c1 + [H], 113.1
C-H: O=C(Cc1[c]cccc1)Nc1cccc(F)c1 + [H], 112.9
C-H: O=C(Cc1c[c]ccc1)Nc1cccc(F)c1 + [H], 112.8
C-N: [NH]C(=O)Cc1ccccc1 + Fc1c[c]ccc1, 111.9
C-C: [CH2]C(=O)Nc1cccc(F)c1 + [c]1ccccc1, 100.2
N-H: O=C(Cc1ccccc1)[N]c1cccc(F)c1 + [H], 99.4
C-H: O=C([CH]c1ccccc1)Nc1cccc(F)c1 + [H], 89.0
C-N: O=[C]Cc1ccccc1 + [NH]c1cccc(F)c1, 86.0
C-C: O=[C]Nc1cccc(F)c1 + [CH2]c1ccccc1, 77.0